Conformers of O=C[C@H]1C[C@@]2([N+](=O)[O-])[C@H](Cl)CCC[C@]12S, computed (gas phase, atoms numbered as in the SMILES, hydrogens last, ±0.1 kcal/mol):

| conformer | shape | relative energy (kcal/mol) |
| --- | --- | --- |
| 1 | O1-C2-C3-C4 -5°; C4-C5-N6-O7 -159°; C13-C14-S15-H27 -162°; C4 on C5 equatorial; N6 on C5 axial; Cl10 on C9 equatorial; S15 on C14 axial; C3 on C14 equatorial | 0.00 |
| 2 | O1-C2-C3-C4 -139°; C4-C5-N6-O7 32°; C13-C14-S15-H27 -76°; C4 on C5 equatorial; N6 on C5 axial; Cl10 on C9 equatorial; S15 on C14 axial; C3 on C14 equatorial | 0.41 |
| 3 | O1-C2-C3-C4 12°; C4-C5-N6-O7 42°; C13-C14-S15-H27 32°; C4 on C5 equatorial; N6 on C5 axial; Cl10 on C9 equatorial; S15 on C14 axial; C3 on C14 equatorial | 1.48 |
| 4 | O1-C2-C3-C4 160°; C4-C5-N6-O7 -155°; C13-C14-S15-H27 -176°; C4 on C5 equatorial; N6 on C5 axial; Cl10 on C9 equatorial; S15 on C14 axial; C3 on C14 equatorial | 2.85 |